Heats of reaction (computed, isolated molecules, 298.15 K, ±3 kJ/mol)

reaction,heat of reaction (kJ/mol),ΔG (kJ/mol)
NCc1ccnc([N+](=O)[O-])c1 + 3 [H][H] -> NCc1ccnc(N)c1 + 2 O,-489.4,-475.5
NCc1ccnc([N+](=O)[O-])c1 + O[N+](=O)[O-] -> NCc1cc([N+](=O)[O-])nc([N+](=O)[O-])c1 + O,-108.6,-103.1
CC(=O)NCOC(C)=O + C -> CC + CC(=O)NCOC=O,43.4,42.4
CC(=O)NCOC(C)=O + C -> CC + CC(=O)OCNC=O,38.2,37.6